Computed enthalpies of isomers (gas phase, 298.15 K):

**C11H11NO4 (±1.1 kJ/mol)**

isomer: relative enthalpy (kJ/mol)
- C=CO[C@H](/C=C/[N+](=O)[O-])Oc1ccccc1: 0
- C=CO[C@H](/C=C\[N+](=O)[O-])Oc1ccccc1: 11

**C10H18N2O3 (±3 kJ/mol)**

- COC(=O)N1[C@H](OC)N[C@H]2CCCC[C@@H]21: 0
- COC(=O)[C@]12CCN(C)[C@H]1[C@@H](O)CCN2: 46
- C[C@H]1[C@H](CNC(=O)O)CC[C@@]1(C)/C=N/O: 54

**C5H5NO (±1.4 kJ/mol)**

- CC(=O)/C=C/C#N: 0
- C=CC(=O)CC#N: 16
- C=C[C@H](C#N)C=O: 47